**Enthalpies of isomers (calculated, isolated molecules, 298.15 K)**

**C10H18OSi (±0.9 kJ/mol)**

isomer: relative enthalpy (kJ/mol)
C[Si](C)(C)[C@H]1C=CCC[C@H]1C=O: 5
C[Si](C)(C)[C@H]1C=CCC[C@@H]1C=O: 0

**C9H10FNO4S (±3 kJ/mol)**

NCOC(=O)C(=O)[C@H](F)c1ccc(CO)s1: 110
O=C(O)c1cncc(O[C@H](S)CCO)c1F: 77
COC(=O)CNS(=O)(=O)c1cccc(F)c1: 58
COC(=O)c1cccc(S(=O)(=O)NCF)c1: 41
CC(=O)OCNS(=O)(=O)c1cccc(F)c1: 27
CS(=O)(=O)N[C@H](C(=O)O)c1ccc(F)cc1: 0

**C12H10F3NO (±1.1 kJ/mol)**

N#Cc1ccc([C@H]2CC[C@H]2OC(F)(F)F)cc1: 9
N#Cc1ccc([C@H]2CC[C@@H]2OC(F)(F)F)cc1: 0

**C4H9N3O2 (±0.8 kJ/mol)**

CN(/C=C/N)C[N+](=O)[O-]: 6
CN(/C=C\N)C[N+](=O)[O-]: 0

**C4H6N2O2S (±1.7 kJ/mol)**

CS/N=C/C=C/[N+](=O)[O-]: 446
CS[C@H](C#N)C[N+](=O)[O-]: 368
C[S@](=O)CC(=O)C=[N+]=[N-]: 278
CS(=O)(=O)/C=N/CC#N: 225
N#C[C@H](N)C(=O)OCS: 105
N#CCOC(=O)[C@H](N)S: 104
CS[C@H](NC#N)C(=O)O: 89
N#CCOC(=O)NCS: 68
NC(=O)/C=N/C(=O)CS: 63
N#CCNC(=O)OCS: 62
NC(=O)CC(=O)/N=C/S: 39
C=CNC(=S)NC(=O)O: 0

**C7H13NO2 (±0.8 kJ/mol)**

C1C[C@H]2COCN[C@@H]2CO1: 1
C1C[C@H]2COCN[C@H]2CO1: 0